## Reaction enthalpies from bond strengths (calculated, gas phase, 298.15 K, bond dissociation enthalpies in kJ/mol, from a machine-learned potential, ±2 kJ/mol)

COC(=O)C(N)Br + BrBr (bromine) → NC(Br)C(=O)OCBr + Br (hydrogen bromide)
Broken: C-H in COC(=O)C(N)Br 418.5, Br-Br in BrBr (bromine) 192.5
Formed: C-Br in NC(Br)C(=O)OCBr 283.6, H-Br in Br (hydrogen bromide) 364.7
ΔH = 611.0 - 648.3 = -37.3 kJ/mol

CS(=O)(=O)CC(N)CO + Br (hydrogen bromide) → NC(Br)CO + CS(C)(=O)=O (dimethyl sulfone)
Broken: C-C in CS(=O)(=O)CC(N)CO 366.0, Br-H in Br (hydrogen bromide) 364.7
Formed: C-Br in NC(Br)CO 291.5, C-H in CS(C)(=O)=O (dimethyl sulfone) 437.7
ΔH = 730.7 - 729.2 = 1.5 kJ/mol